**Calculated bond strengths of CS(=O)(=O)C=CON=O (isolated molecules, 298.15 K, some bonds left out, from a machine-learned potential, ±0.5 kcal/mol)**

bond  radicals formed              bond dissociation enthalpy (kcal/mol)
C-H   CS(=O)(=O)[C]=CON=O + [H]    114.8
C-H   [CH2]S(=O)(=O)C=CON=O + [H]  104.0
C-S   C[S](=O)=O + [CH]=CON=O      83.9
C-O   [CH]=CS(C)(=O)=O + [O]N=O    72.8
C-S   [CH3] + O=NOC=C[S](=O)=O     72.5
N-O   CS(=O)(=O)C=C[O] + [N]=O     23.0